## Conformers (computed, gas phase, atoms numbered as in the SMILES, hydrogens last, ±0.1 kcal/mol)

### O=C1[C@@H](CF)CC[C@H]1Br

conformer: shape | ΔE (kcal/mol)
1: C2-C3-C4-F5 -174° | 0.00
2: C2-C3-C4-F5 -178° | 1.82
3: C2-C3-C4-F5 -66° | 4.41

### CC(=O)NCNc1cccc(C(C)=O)c1

1: C1-C2-N4-C5 -176°; C2-N4-C5-N6 65°; N4-C5-N6-C7 60°; C5-N6-C7-C8 29°; C10-C11-C12-C13 179° | 0.00
2: C1-C2-N4-C5 -175°; C2-N4-C5-N6 65°; N4-C5-N6-C7 59°; C5-N6-C7-C8 -151°; C10-C11-C12-C13 -179° | 0.28
3: C1-C2-N4-C5 -175°; C2-N4-C5-N6 117°; N4-C5-N6-C7 -83°; C5-N6-C7-C8 -172°; C10-C11-C12-C13 174° | 0.47
4: C1-C2-N4-C5 177°; C2-N4-C5-N6 -119°; N4-C5-N6-C7 85°; C5-N6-C7-C8 -14°; C10-C11-C12-C13 -1° | 1.02
5: C1-C2-N4-C5 -178°; C2-N4-C5-N6 166°; N4-C5-N6-C7 -85°; C5-N6-C7-C8 -160°; C10-C11-C12-C13 4° | 2.44

### C#CC[C@@H](Cc1ccc(N)cc1)N=O

1: C2-C3-C4-C5 63°; C3-C4-C5-C6 55°; C4-C5-C6-C7 83°; C8-C9-N10-H23 156°; C3-C4-N13-O14 -2° | 0.00
2: C2-C3-C4-C5 177°; C3-C4-C5-C6 -63°; C4-C5-C6-C7 104°; C8-C9-N10-H23 157°; C3-C4-N13-O14 136° | 1.15
3: C2-C3-C4-C5 176°; C3-C4-C5-C6 -63°; C4-C5-C6-C7 105°; C8-C9-N10-H23 -156°; C3-C4-N13-O14 136° | 1.15
4: C2-C3-C4-C5 64°; C3-C4-C5-C6 -174°; C4-C5-C6-C7 81°; C8-C9-N10-H23 -157°; C3-C4-N13-O14 125° | 1.17
5: C2-C3-C4-C5 -53°; C3-C4-C5-C6 -62°; C4-C5-C6-C7 98°; C8-C9-N10-H23 156°; C3-C4-N13-O14 140° | 1.17

### CP(C)C(=S)CC(F)F

1: C1-P2-C4-S5 127°; P2-C4-C6-C7 122°; C4-C6-C7-F8 178° | 0.00
2: C1-P2-C4-S5 39°; P2-C4-C6-C7 -73°; C4-C6-C7-F8 -173° | 1.35
3: C1-P2-C4-S5 137°; P2-C4-C6-C7 -64°; C4-C6-C7-F8 -51° | 2.65